**Calculated enthalpies of isomers (isolated molecules, 298.15 K)**

C11H17N3 (±1 kJ/mol)

isomer	ΔH relative to the lowest isomer listed (kJ/mol)
c1nc2c([nH]1)CCC[C@H]1NCC[C@@H]1C2	0
c1nc2c([nH]1)CCC[C@H]1NCC[C@H]1C2	2

C8H15NO (±0.8 kJ/mol)

isomer	ΔH relative to the lowest isomer listed (kJ/mol)
CNCO[C@H]1C[C@H]2CC[C@H]21	0
CNCO[C@H]1C[C@@H]2CC[C@@H]21	5

C5H7F2NO2 (±0.8 kJ/mol)

isomer	ΔH relative to the lowest isomer listed (kJ/mol)
O/N=C(/CC(F)F)[C@H]1CO1	0
O/N=C(\CC(F)F)[C@H]1CO1	3

C8H7FO2 (±0.9 kJ/mol)

isomer	ΔH relative to the lowest isomer listed (kJ/mol)
O=C[C@H](F)/C=C/c1ccco1	0
O=C[C@H](F)/C=C\c1ccco1	6

C3H5O2P (±0.7 kJ/mol)

isomer	ΔH relative to the lowest isomer listed (kJ/mol)
O=C(O)/C=C\P	0
O=C(O)/C=C/P	1

C12H11F3N2O3 (±4 kJ/mol)

isomer	ΔH relative to the lowest isomer listed (kJ/mol)
Cc1c(CO)ccc2[nH]c(/C(=N\O)OC(F)(F)F)cc12	0
CCc1ccc(OCc2noc(OC(F)(F)F)n2)cc1	29